## Computed geometry (isolated molecules, Å, at the energy minimum)

### N#C[C@@](N)(Cc1ccc(Cl)cc1)[C@@H]1CO1, C11H11ClN2O

26
N#C[C@@](N)(Cc1ccc(Cl)cc1)[C@@H]1CO1 C11H11ClN2O
C -1.043 -0.023 -0.063
H -2.216 2.543 -0.115
H 1.445 0.636 -0.834
C 1.002 -2.198 2.291
H -2.612 2.778 -2.583
H 1.120 2.151 -1.376
H 1.167 -2.326 3.351
H -0.417 -0.618 2.524
N 0.418 2.264 2.089
Cl 2.794 -4.191 1.965
C 0.594 -1.896 -0.441
O -0.903 3.446 -1.506
H 0.435 -1.781 -1.506
H -1.042 1.863 -2.919
C 1.489 -2.855 0.016
C 0.111 -1.244 1.818
C -0.372 1.351 -0.263
H -1.438 -0.313 -1.037
C -1.640 2.452 -2.239
H -1.883 0.099 0.623
H 2.026 -3.489 -0.673
N 0.721 1.236 -1.208
C 0.071 1.869 1.058
C -0.103 -1.078 0.449
C 1.685 -2.996 1.383
C -1.409 2.320 -0.805

Rotational constants (GHz): 1.467, 0.242, 0.225

### N#C[C@@](N)(Cc1ccc(Cl)cc1)[C@H]1CO1, C11H11ClN2O

26
N#C[C@@](N)(Cc1ccc(Cl)cc1)[C@H]1CO1 C11H11ClN2O
C 1.651 -2.389 -1.445
O -0.600 3.075 2.272
C -0.160 -1.703 -2.890
C -0.606 1.992 3.214
C -0.281 1.125 0.761
H 1.521 -1.743 0.588
N -0.501 1.875 -0.465
H -1.331 2.092 4.010
H 0.026 1.469 -1.228
H -1.693 -0.530 -1.964
C -1.085 1.809 1.847
C 1.045 -1.731 -0.383
Cl 1.789 -3.189 -4.019
N 2.266 1.021 1.445
H -0.185 2.829 -0.340
H 0.375 1.632 3.491
C -0.755 -1.048 -1.817
H -0.639 -0.853 1.525
C 1.042 -2.368 -2.692
H -0.621 -1.702 -3.866
C -0.802 -0.316 0.590
H -1.877 -0.237 0.423
C -0.162 -1.052 -0.554
H 2.586 -2.913 -1.311
C 1.149 1.079 1.152
H -2.152 1.776 1.655

Rotational constants (GHz): 1.604, 0.237, 0.224